Computed tautomeric equilibria (gas phase, 298.15 K, machine-learned potential, ±2 kJ/mol)

tautomer A,tautomer B,ΔH (A to B) (kJ/mol),ΔG (A to B) (kJ/mol)
CN(C)C(=N)C(O)OCF,CN(C)C(N)C(=O)OCF,-25,-25
CN(C)C(N)=C(O)OCF,CN(C)C(N)C(=O)OCF,-94,-93
C#Cc1cc(OC(C)=O)nc(C(=C)O)c1,C#Cc1cc(OC(C)=O)nc(C(C)=O)c1,-36,-39
C#Cc1cc(OC(=C)O)nc(C(C)=O)c1,C#Cc1cc(OC(C)=O)nc(C(C)=O)c1,-90,-95
C#Cc1cc(OC(=C)O)nc(C(=C)O)c1,C#Cc1cc(OC(C)=O)nc(C(C)=O)c1,-131,-138
C[Si](C)(C)N(O)C1C(F)=CN=C1N,C[Si](C)(C)N(O)c1c(F)c[nH]c1N,-29,-34
C[Si](C)(C)N(O)C1C(=N)NC=C1F,C[Si](C)(C)N(O)c1c(F)c[nH]c1N,-32,-35
CC1COC(O)=C1c1ccc(Cl)cc1,CC1COC(=O)C1c1ccc(Cl)cc1,-80,-79